Reaction enthalpies from bond strengths (calculated, isolated molecules, 298.15 K, bond dissociation enthalpies in kcal/mol, ±0.5 kcal/mol):

NC(=O)c1ccc(F)nc1 + CCl → Cc1ccc(F)nc1 + NC(=O)Cl: ΔH -4.1 kcal/mol
  broken: C-C in NC(=O)c1ccc(F)nc1 102.0, C-Cl in CCl 83.6
  formed: C-C in Cc1ccc(F)nc1 105.3, C-Cl in NC(=O)Cl 84.4